Tautomeric equilibria (calculated, gas phase, 298.15 K, machine-learned potential, ±0.016 eV)

tautomer A,tautomer B,ΔH (A to B) (eV),ΔG (A to B) (eV),B at equilibrium (%)
Oc1nnco1,O=c1[nH]nco1,-0.593,-0.601,>99
Oc1nc(Br)n[nH]1,Oc1n[nH]c(Br)n1,0.040,0.040,17
Oc1nc(Br)n[nH]1,Oc1nnc(Br)[nH]1,0.301,0.295,<1
Oc1nc(Br)n[nH]1,O=c1[nH]nc(Br)[nH]1,-0.242,-0.254,>99
Oc1nc(Br)n[nH]1,O=c1nc(Br)[nH][nH]1,0.353,0.357,<1
Oc1ccnc(O)c1,O=C1C=C(O)CC=N1,0.892,0.858,<1
Oc1ccnc(O)c1,O=C1C=CN=C(O)C1,0.614,0.577,<1
Oc1ccnc(O)c1,O=C1CC(O)=CC=N1,0.935,0.898,<1
Oc1ccnc(O)c1,O=C1CC=NC(=O)C1,0.805,0.754,<1
C#CC(C)CCC(C)=O,C#CC(C)CCC(=C)O,0.524,0.550,<1
C#CC(C)CCC(C)=O,C#CC(C)CC=C(C)O,0.451,0.479,<1
C#CCOC(=O)CF,C#CCOC(O)=CF,1.115,1.125,<1
CCCC#CCC(N)=O,CCCC#CCC(=N)O,0.508,0.525,<1
CCCC#CCC(N)=O,CCCC#CC=C(N)O,0.714,0.727,<1